Distorted molecules, computed forces (kcal/mol/Å, ±0.2) and positions (Å). Atoms in the order of the SMILES, hydrogens last

CC#C/C=C\C=C/c1ccc(C(F)(F)F)cc1

Energy above the relaxed shape: 11.0 kcal/mol

28
forces, positions
C -9.3 4.5 -6.7 0.274 6.287 -0.814
C 59.3 -135.4 0.0 0.710 4.918 -0.839
C -49.1 119.4 -1.8 1.165 3.723 -0.864
C -7.3 12.6 13.6 1.639 2.386 -0.937
C 7.7 -8.7 -3.4 0.985 1.336 -0.404
C -2.1 18.8 -5.0 -0.279 1.447 0.264
C -17.4 -17.6 11.0 -1.031 0.452 0.714
C -11.9 -50.5 34.1 -0.763 -0.964 0.558
C 13.0 19.0 -8.5 -1.066 -1.866 1.637
C -32.7 16.6 32.6 -0.787 -3.235 1.542
C 29.1 -36.5 -19.7 -0.347 -3.736 0.352
C -14.9 28.3 12.7 -0.018 -5.223 0.201
F -5.5 -6.6 -19.1 -0.423 -5.691 -0.962
F 2.0 -10.2 7.5 -0.648 -5.915 1.148
F 6.4 0.4 4.6 1.284 -5.483 0.284
C -0.5 -11.9 0.6 -0.071 -2.910 -0.727
C -1.3 32.9 -6.2 -0.296 -1.569 -0.609
H -4.4 7.7 -1.1 -0.805 6.283 -0.714
H -2.6 3.2 -2.5 0.559 6.774 -1.741
H 4.0 1.8 8.0 0.698 6.850 0.001
H 12.8 -5.8 -9.2 2.621 2.271 -1.328
H -2.2 3.0 -0.3 1.465 0.363 -0.450
H 5.3 8.7 -0.8 -0.680 2.431 0.436
H 5.0 1.9 -3.4 -1.930 0.678 1.289
H 2.2 -3.3 -10.5 -1.444 -1.463 2.584
H 11.6 7.6 -17.6 -1.078 -3.874 2.398
H -1.0 -1.6 -0.1 0.299 -3.317 -1.656
H 3.9 1.8 -8.8 -0.149 -0.922 -1.452

CS(=O)(=O)CC#CS

Energy above the relaxed shape: 16.0 kcal/mol

14
forces, positions
C -0.2 0.2 -0.2 0.351 -1.133 -1.414
S 1.5 -0.5 5.5 -0.395 0.465 -1.395
O 0.3 0.3 -0.5 0.643 1.448 -1.416
O -0.5 -0.1 0.5 -1.444 0.496 -2.370
C 32.0 -8.0 35.7 -1.200 0.537 0.211
C -232.7 54.3 -259.4 -0.216 0.318 1.383
C 191.6 -44.5 209.5 0.529 0.146 2.191
S 3.7 -0.6 3.4 1.597 -0.207 3.449
H 0.2 0.1 0.0 -0.424 -1.890 -1.333
H 0.0 -0.1 0.1 0.855 -1.206 -2.375
H -0.2 0.0 -0.3 1.067 -1.199 -0.600
H 2.4 -0.3 3.1 -1.654 1.528 0.225
H 2.3 -0.3 2.6 -1.995 -0.208 0.202
H -0.5 -0.4 -0.1 2.349 0.893 3.312

C[Si](C)(C)/C=C(/O)C[Si](C)(C)C

Energy above the relaxed shape: 116.4 kcal/mol

34
forces, positions
C -60.4 132.8 33.9 0.942 1.838 1.028
Si 44.9 -94.1 16.2 2.184 0.912 0.242
C -134.3 162.8 -55.1 2.605 1.367 -1.406
C -84.4 -198.9 13.0 3.827 1.015 1.178
C 6.9 74.2 -5.0 1.613 -0.966 0.221
C -14.7 54.7 -16.4 0.563 -1.443 -0.436
O 48.1 -109.3 60.1 0.260 -2.704 -0.572
C 7.9 91.0 30.9 -0.552 -0.707 -1.080
Si 2.6 60.5 40.9 -2.202 -0.776 -0.170
C 105.4 7.2 -59.8 -1.969 -0.691 1.709
C 82.0 39.1 -123.5 -3.216 0.761 -0.591
C -84.5 -77.3 -38.6 -3.066 -2.238 -0.613
H 22.4 -16.8 27.3 0.007 2.000 0.380
H -9.7 -57.6 -0.5 1.293 3.012 1.037
H 3.1 -7.8 -38.7 0.703 1.705 2.136
H 71.0 -35.4 32.5 1.467 1.605 -2.053
H 54.5 -55.3 -53.1 3.271 0.875 -1.955
H 3.8 -49.7 22.7 2.844 2.525 -1.575
H -10.8 8.1 3.6 4.587 0.335 0.743
H 23.3 24.1 -21.3 3.502 0.540 2.173
H 59.9 160.7 18.3 4.157 1.897 1.215
H 19.2 -31.7 12.8 2.231 -1.585 0.797
H -48.6 17.2 -49.4 0.947 -3.167 0.070
H -5.5 -41.6 6.0 -0.322 0.426 -1.195
H 1.1 -22.8 -44.1 -0.824 -1.005 -2.038
H -28.1 26.1 8.6 -1.231 -1.538 1.930
H -46.6 -3.5 36.3 -2.878 -0.692 2.175
H -20.5 -33.2 10.3 -1.400 0.306 1.791
H -61.3 -3.4 24.2 -4.161 1.018 -0.307
H -1.0 -4.6 78.7 -3.283 0.754 -1.900
H -7.0 -41.0 7.6 -2.676 1.791 -0.537
H 58.4 6.0 -2.1 -4.176 -2.359 -0.194
H -27.3 19.1 -13.7 -2.405 -3.119 -0.313
H 30.0 0.3 37.4 -3.396 -2.306 -1.733

C=C/C=C(/C(=O)c1cccs1)[N+](=O)[O-]

Energy above the relaxed shape: 7.0 kcal/mol

21
forces, positions
C -0.6 -1.1 0.2 2.170 3.794 0.134
C 0.8 1.0 0.1 1.098 2.990 0.106
C -0.2 -0.9 0.2 1.228 1.578 0.390
C 0.0 1.2 -0.5 0.258 0.653 0.429
C 1.1 -2.7 1.8 0.551 -0.772 0.782
O 1.4 0.7 0.9 1.520 -1.020 1.477
C -23.8 18.1 -30.6 -0.283 -1.834 0.219
C 45.6 -138.0 85.8 -1.220 -1.723 -0.851
C 2.6 33.5 -5.7 -1.735 -3.069 -1.100
C -1.0 9.1 -3.2 -1.218 -4.043 -0.286
S -1.9 7.6 -4.2 -0.076 -3.432 0.818
N -0.3 -0.3 0.7 -1.139 1.025 0.226
O 0.1 -0.2 0.2 -1.438 1.687 -0.760
O 0.3 0.8 -0.6 -1.922 0.637 1.081
H -0.1 0.6 -0.2 2.083 4.850 -0.069
H 0.1 0.0 0.0 3.153 3.406 0.362
H -0.3 0.0 -0.1 0.122 3.386 -0.133
H 0.1 0.0 0.0 2.216 1.204 0.634
H -22.2 73.7 -44.0 -1.469 -0.898 -1.346
H -0.9 -3.1 -0.2 -2.466 -3.257 -1.870
H -0.7 0.3 -0.7 -1.457 -5.093 -0.286

CS(=O)(=O)CC(=O)CCl

Energy above the relaxed shape: 65.4 kcal/mol

16
forces, positions
C 21.4 8.1 -102.6 2.020 0.635 0.899
S -13.2 -91.3 -6.2 0.697 1.318 -0.079
O 11.5 40.9 42.2 0.800 0.894 -1.494
O -20.4 19.5 -23.8 0.624 2.625 0.484
C 13.3 140.7 134.8 -0.738 0.212 0.436
C 115.7 -66.1 152.1 -0.692 -1.126 -0.016
O -73.3 68.6 -92.1 -0.015 -1.995 0.729
C -101.5 -132.3 -21.9 -1.328 -1.270 -1.234
Cl 28.2 -4.8 -5.8 -3.165 -0.892 -0.961
H -11.3 33.6 74.0 1.877 0.740 1.889
H -7.0 -20.6 25.8 2.854 1.203 0.399
H 9.0 -27.1 -20.7 2.060 -0.415 0.793
H -3.8 -38.5 -84.2 -0.683 0.511 1.727
H 1.4 -4.3 -9.2 -1.617 0.797 0.166
H 24.8 42.0 -51.5 -1.029 -0.673 -1.992
H 5.3 31.4 -10.8 -1.374 -2.380 -1.446

C/C(=C\c1ccc(C)cc1)B(O)O

Energy above the relaxed shape: 41.4 kcal/mol

26
forces, positions
C -31.0 22.4 60.2 -1.775 -1.879 0.349
C -1.3 -6.4 20.1 -1.210 -1.583 -0.975
C -14.3 -1.4 -4.5 -0.269 -0.642 -1.175
C 5.5 -19.3 -31.3 0.312 0.323 -0.235
C -2.5 18.6 79.3 1.644 0.716 -0.564
C -78.4 8.7 14.0 2.341 1.524 0.361
C 56.4 -14.0 -40.7 1.585 2.147 1.446
C -85.3 87.2 -77.9 2.290 3.093 2.392
C -48.7 -4.4 33.4 0.274 1.819 1.579
C 70.8 22.8 -36.5 -0.398 0.839 0.851
B -17.1 -24.7 -75.4 -1.665 -2.511 -2.093
O -26.6 -39.0 5.0 -1.160 -2.243 -3.400
O 76.6 144.4 172.2 -2.612 -3.557 -1.956
H 2.6 3.7 -3.0 -2.024 -2.934 0.494
H 23.7 -17.5 -15.5 -2.742 -1.308 0.588
H -4.3 -11.6 -16.9 -1.131 -1.539 1.199
H 13.2 5.7 -12.1 0.056 -0.594 -2.190
H 4.3 -12.1 -29.0 2.226 0.233 -1.291
H 30.8 6.0 -3.8 3.344 1.782 0.216
H 22.4 -34.0 81.0 2.496 2.596 3.231
H 48.9 -56.8 -4.0 1.515 4.041 2.592
H 10.6 2.7 2.3 3.153 3.508 1.903
H 9.2 4.4 0.1 -0.336 2.285 2.354
H -38.6 -9.1 11.3 -1.415 0.668 0.925
H 17.3 31.1 27.1 -1.521 -2.908 -4.054
H -44.5 -107.4 -155.4 -2.830 -4.048 -2.611